# Reaction enthalpies from bond strengths, computed (gas phase, 298.15 K, bond dissociation enthalpies in kcal/mol, ±0.5 kcal/mol)

C=CCC(C)CS + CCl → CC(C)CS + C=CCCl: ΔH -0.2 kcal/mol
  broken: C-C in C=CCC(C)CS 72.9, C-Cl in CCl 83.6
  formed: C-C in CC(C)CS 87.3, C-Cl in C=CCCl 69.4